# Calculated bond lengths and angles (gas phase, atoms numbered as in the SMILES, hydrogens last)

## NC(=O)[C@H]1CC[C@H]1O

bond: length (Å)
N1-C2: 1.355
C2=O3: 1.224
C2-C4: 1.505
C4-C5: 1.558
C5-C6: 1.544
C6-C7: 1.542
C7-O8: 1.392
C7-C4: 1.556

angle: value (degrees)
N1-C2-O3: 121.5
N1-C2-C4: 115.5
O3-C2-C4: 123.0
C2-C4-C5: 111.0
C2-C4-C7: 112.8
C5-C4-C7: 87.1
C4-C5-C6: 89.2
C5-C6-C7: 88.1
C6-C7-O8: 120.3
C6-C7-C4: 89.3
O8-C7-C4: 119.6

## NC(=O)[C@H]1CC[C@@H]1O

bond: length (Å)
N1-C2: 1.364
C2=O3: 1.215
C2-C4: 1.505
C4-C5: 1.538
C5-C6: 1.549
C6-C7: 1.536
C7-O8: 1.406
C7-C4: 1.544

angle: value (degrees)
N1-C2-O3: 123.2
N1-C2-C4: 113.3
O3-C2-C4: 123.5
C2-C4-C5: 120.1
C2-C4-C7: 117.6
C5-C4-C7: 87.6
C4-C5-C6: 88.1
C5-C6-C7: 87.4
C6-C7-O8: 121.8
C6-C7-C4: 88.4
O8-C7-C4: 119.6

## NC(=O)[C@H]1CC[C@H]1S

bond: length (Å)
N1-C2: 1.359
C2=O3: 1.219
C2-C4: 1.508
C4-C5: 1.547
C5-C6: 1.544
C6-C7: 1.539
C7-S8: 1.797
C7-C4: 1.564

angle: value (degrees)
N1-C2-O3: 122.2
N1-C2-C4: 115.3
O3-C2-C4: 122.5
C2-C4-C5: 112.7
C2-C4-C7: 111.3
C5-C4-C7: 87.3
C4-C5-C6: 89.7
C5-C6-C7: 88.2
C6-C7-S8: 120.7
C6-C7-C4: 89.2
S8-C7-C4: 121.3

## NC(=O)[C@H]1CC[C@@H]1c1ccccc1

bond: length (Å)
N1-C2: 1.364
C2=O3: 1.216
C2-C4: 1.505
C4-C5: 1.535
C5-C6: 1.545
C6-C7: 1.548
C7-C8: 1.496
C8:C9: 1.398
C9:C10: 1.389
C10:C11: 1.392
C11:C12: 1.389
C12:C13: 1.392
C7-C4: 1.560
C13:C8: 1.395

angle: value (degrees)
N1-C2-O3: 122.6
N1-C2-C4: 114.0
O3-C2-C4: 123.4
C2-C4-C5: 119.0
C2-C4-C7: 115.8
C5-C4-C7: 88.5
C4-C5-C6: 88.2
C5-C6-C7: 88.6
C6-C7-C8: 121.6
C6-C7-C4: 87.2
C8-C7-C4: 119.1
C7-C8-C9: 121.2
C7-C8-C13: 120.5
C9-C8-C13: 118.3

## NC1CCC1

bond: length (Å)
N1-C2: 1.444
C2-C3: 1.551
C3-C4: 1.544
C4-C5: 1.545
C5-C2: 1.538

angle: value (degrees)
N1-C2-C3: 122.9
N1-C2-C5: 117.0
C3-C2-C5: 88.1
C2-C3-C4: 87.6
C3-C4-C5: 88.1
C4-C5-C2: 88.1

## N[C@H]1CC[C@@H]1C(F)(F)F

bond: length (Å)
N1-C2: 1.438
C2-C3: 1.538
C3-C4: 1.546
C4-C5: 1.540
C5-C6: 1.494
C6-F7: 1.343
C6-F8: 1.340
C6-F9: 1.340
C5-C2: 1.555

angle: value (degrees)
N1-C2-C3: 117.6
N1-C2-C5: 122.6
C3-C2-C5: 87.6
C2-C3-C4: 88.6
C3-C4-C5: 87.9
C4-C5-C6: 119.1
C4-C5-C2: 88.1
C6-C5-C2: 118.1
C5-C6-F7: 111.2
C5-C6-F8: 112.3
C5-C6-F9: 112.2
F7-C6-F8: 106.8
F7-C6-F9: 107.1
F8-C6-F9: 106.9